## Calculated reaction thermochemistry (gas phase, 298.15 K, ±0.6 kcal/mol)

reaction: ΔH (kcal/mol)
NC(N)C(=O)OC[N+](=O)[O-] + 3 [H][H] (hydrogen) = NCOC(=O)C(N)N + 2 O (water): -111.6
NC(N)C(=O)OC[N+](=O)[O-] + C (methane) = CC(=O)OC[N+](=O)[O-] + NCN: 3.8
NC(N)C(=O)OC[N+](=O)[O-] + ClCl (chlorine) = NC(N)C(=O)OC(Cl)[N+](=O)[O-] + Cl (hydrogen chloride): -22.8
NC(N)C(=O)OC[N+](=O)[O-] + O (water) = NC(N)C(=O)O + O=[N+]([O-])CO: -0.7
NC(O)C(=O)OCBr = NC(=O)C(=O)OCBr + [H][H] (hydrogen): 5.0
NC(O)C(=O)OCBr + N (ammonia) = NCOC(=O)C(N)O + Br (hydrogen bromide): -3.6
NC(O)C(=O)OCBr + O (water) = NC(O)C(=O)O + OCBr: -0.8
NC(O)C(=O)OCBr + Cl (hydrogen chloride) = NC(O)C(=O)OCCl + Br (hydrogen bromide): 1.5
NC(O)C(=O)OCC(=O)O = NC(=O)C(=O)OCC(=O)O + [H][H] (hydrogen): 4.8
NC(O)C(=O)OCC(=O)O + ClCl (chlorine) = NC(O)C(=O)OC(Cl)C(=O)O + Cl (hydrogen chloride): -22.6
NC(O)C(=O)OCC(=O)O = COC(=O)C(N)O + O=C=O (carbon dioxide): -8.5
NC(O)C(=O)OCC(=O)O + CO (methanol) = COC(=O)COC(=O)C(N)O + O (water): -5.4